Bird cut from potassium bromide, K19Br19, heated, 1.5 ps at each temperature, calculated

| temperature (K) | bonds left from before heating | pieces | outcome |
| --- | --- | --- | --- |
| 300 | 97% | 1 | holds its shape |
| 700 | 95% | 1 | bends but holds |
| 1100 | 84% | 1 | rearranges |
| 1600 | 75% | 1 | rearranges |
| 2200 | 44% | 1 | loses its order |

* * *

Elephant cut from germanium, Ge79H64, heated, 1.5 ps at each temperature

| temperature (K) | bonds left from before heating | pieces | outcome |
| --- | --- | --- | --- |
| 300 | 100% | 1 | holds its shape |
| 700 | 100% | 1 | holds its shape |
| 1100 | 100% | 1 | holds its shape |
| 1600 | 100% | 1 | holds its shape |
| 2200 | 96% | 2 | loses a piece |

Pieces at the end of 2200 K: Ge79H62 and H2 (hydrogen)

* * *

Horse cut from copper chloride, Cu23Cl23

Root-mean-square spreads of the atoms along three axes (Å): as cut 5.8 × 3.3 × 1.7, relaxed 3.5 × 2.9 × 1.8

Energy released: 27.5 eV, ±2%

As cut (Å):
Cl -9.31 1.32 1.33
Cu -7.98 0.05 -2.64
Cu -7.96 2.64 -5.32
Cu -7.94 2.65 0.02
Cl -6.65 -1.34 -4.01
Cl -6.66 -1.34 1.35
Cl -6.63 1.29 -6.66
Cl -6.64 1.33 -1.34
Cl -6.69 4.02 -3.98
Cu -5.29 -2.67 -2.65
Cu -5.29 0.01 -5.29
Cu -5.32 -0.01 0.03
Cu -5.30 2.69 -7.96
Cu -5.34 2.68 -2.66
Cl -3.98 -1.33 -1.30
Cl -3.95 1.29 1.34
Cu -2.65 0.03 -2.67
Cu -2.64 2.67 -0.00
Cl -1.32 1.34 -1.33
Cu -0.01 0.02 -0.04
Cl 1.36 -1.33 -1.35
Cl 1.31 1.30 1.33
Cu 2.69 -0.01 -2.66
Cu 2.67 2.65 -5.30
Cu 2.61 2.63 0.02
Cl 3.98 -1.30 -3.99
Cl 3.97 -1.33 1.33
Cl 3.98 1.33 -6.66
Cl 4.01 1.28 -1.32
Cl 3.98 4.01 -3.97
Cu 5.31 -2.67 -2.65
Cu 5.32 -0.01 -5.32
Cu 5.36 0.02 -0.00
Cu 5.31 -0.02 5.31
Cu 5.28 2.67 -7.94
Cu 5.32 2.65 -2.63
Cu 5.35 2.64 2.63
Cl 6.64 -1.33 -6.63
Cl 6.65 -1.32 -1.36
Cl 6.65 -1.34 3.97
Cl 6.64 1.30 -3.97
Cl 6.65 1.31 1.32
Cl 6.63 1.36 6.60
Cu 7.97 0.00 2.63
Cu 7.95 2.63 5.33
Cl 9.31 1.34 3.99

Relaxed (Å):
Cl -5.43 1.61 -3.90
Cu -4.11 -0.88 0.65
Cu -1.25 0.89 -3.74
Cu -4.57 1.37 -1.96
Cl -4.65 -2.04 -1.74
Cl -4.28 -2.64 1.89
Cl -2.17 -1.05 -4.62
Cl -3.94 1.22 0.10
Cl -1.68 2.65 -2.45
Cu -3.19 -3.40 -0.94
Cu -3.79 0.31 -4.31
Cu -2.15 -2.55 1.85
Cu -2.68 -1.15 -2.31
Cu -1.43 1.94 -0.38
Cl -1.65 -4.75 -0.34
Cl -0.03 -2.36 2.10
Cu -0.56 -2.83 -0.51
Cu -0.48 -0.28 1.84
Cl -0.85 -0.61 -1.07
Cu 2.84 -1.02 -0.71
Cl 1.74 -2.87 -1.40
Cl -0.78 1.86 1.76
Cu 1.20 -1.26 -2.75
Cu -0.49 3.82 -4.79
Cu 1.11 2.09 0.54
Cl 1.08 0.29 -4.24
Cl 2.58 0.14 1.22
Cl -1.67 2.47 -6.00
Cl 1.98 2.73 -1.43
Cl 0.72 5.38 -3.98
Cu 2.73 1.00 -2.75
Cu 2.91 2.25 -6.20
Cu 5.18 1.61 -1.38
Cu 4.69 0.47 1.14
Cu 0.20 2.18 -6.97
Cu 2.29 3.95 -4.11
Cu 3.73 3.53 0.17
Cl 1.99 1.85 -8.08
Cl 4.54 -0.30 -2.13
Cl 6.83 0.45 1.13
Cl 3.99 2.65 -4.40
Cl 5.69 3.59 -0.76
Cl 2.35 3.96 1.86
Cu 6.46 2.11 2.42
Cu 4.25 3.73 2.79
Cl 6.11 3.67 3.83